Vibrations (calculated, gas phase, harmonic)

**C=C(C)C[C@@H](Br)c1ccc(OC)cc1, C12H15BrO**

Vibrational wavenumbers, cm⁻¹: 21, 35, 54, 80, 98, 123, 152, 173, 195, 218, 250, 273, 337, 396, 399, 425, 442, 454, 517, 537, 562, 642, 678, 721, 738, 756, 821, 834, 840, 850, 918, 944, 961, 978, 992, 1026, 1031, 1067, 1074, 1083, 1129, 1183, 1187, 1195, 1205, 1214, 1237, 1287, 1307, 1331, 1340, 1343, 1387, 1415, 1452, 1458, 1480, 1481, 1494, 1501, 1507, 1518, 1555, 1631, 1664, 1706, 3022, 3027, 3043, 3085, 3090, 3098, 3120, 3129, 3143, 3160, 3171, 3182, 3207, 3221, 3232
Zero-point energy: 151.3 kcal/mol
Entropy at 298.15 K (vibrations below 60 cm^-1 counted as 60): 515.1 J/(mol K)
Rotational constants (GHz): 0.668, 0.306, 0.241

**C=C(C)C[C@@H](S)Br, C5H9BrS**

Vibrational wavenumbers, cm⁻¹: 58, 73, 132, 192, 204, 226, 276, 336, 392, 440, 491, 644, 725, 728, 841, 886, 924, 978, 994, 1032, 1070, 1098, 1193, 1203, 1293, 1326, 1349, 1416, 1453, 1477, 1494, 1502, 1706, 2706, 3028, 3041, 3088, 3100, 3130, 3135, 3145, 3234
Zero-point energy: 79.7 kcal/mol
Entropy at 298.15 K (vibrations below 60 cm^-1 counted as 60): 403.5 J/(mol K)
Rotational constants (GHz): 2.466, 0.733, 0.649

**C=C[C@@H](Br)CC1CCC1, C8H13Br**

Vibrational wavenumbers, cm⁻¹: 47, 74, 81, 115, 171, 211, 257, 302, 324, 415, 481, 593, 638, 751, 776, 800, 853, 908, 934, 940, 942, 967, 988, 1014, 1027, 1089, 1112, 1135, 1178, 1198, 1211, 1240, 1259, 1263, 1271, 1276, 1296, 1314, 1328, 1359, 1398, 1463, 1482, 1488, 1492, 1518, 1688, 3034, 3045, 3053, 3059, 3070, 3083, 3106, 3110, 3116, 3133, 3145, 3160, 3240
Zero-point energy: 120.1 kcal/mol
Entropy at 298.15 K (vibrations below 60 cm^-1 counted as 60): 425.8 J/(mol K)
Rotational constants (GHz): 1.974, 0.526, 0.452

**C=C[C@@H](Br)C[C@H]1CO1, C6H9BrO**

Vibrational wavenumbers, cm⁻¹: 57, 70, 101, 136, 240, 268, 310, 353, 449, 502, 588, 705, 794, 878, 924, 939, 948, 968, 1012, 1075, 1098, 1124, 1160, 1168, 1178, 1212, 1268, 1288, 1294, 1322, 1372, 1454, 1465, 1470, 1536, 1689, 3036, 3088, 3113, 3117, 3148, 3153, 3163, 3209, 3244
Zero-point energy: 86.8 kcal/mol
Entropy at 298.15 K (vibrations below 60 cm^-1 counted as 60): 402.0 J/(mol K)
Rotational constants (GHz): 1.753, 0.896, 0.649

**C=C[C@@H](Br)CCC, C6H11Br**

Vibrational wavenumbers, cm⁻¹: 77, 85, 104, 136, 243, 254, 284, 306, 331, 486, 613, 746, 763, 855, 908, 938, 943, 1014, 1035, 1065, 1107, 1132, 1180, 1223, 1262, 1306, 1321, 1332, 1355, 1397, 1419, 1464, 1492, 1502, 1508, 1518, 1688, 3029, 3037, 3040, 3069, 3089, 3106, 3113, 3119, 3147, 3162, 3243
Zero-point energy: 98.0 kcal/mol
Entropy at 298.15 K (vibrations below 60 cm^-1 counted as 60): 399.3 J/(mol K)
Rotational constants (GHz): 2.297, 0.914, 0.682

**C=C[C@@H](Br)CCl, C4H6BrCl**

Vibrational wavenumbers, cm⁻¹: 78, 106, 174, 238, 263, 295, 450, 602, 735, 778, 858, 949, 967, 1007, 1087, 1145, 1172, 1242, 1296, 1322, 1353, 1466, 1490, 1691, 3100, 3125, 3151, 3166, 3172, 3247
Zero-point energy: 56.8 kcal/mol
Entropy at 298.15 K (vibrations below 60 cm^-1 counted as 60): 367.6 J/(mol K)
Rotational constants (GHz): 2.773, 0.961, 0.740